**Conformers (calculated, isolated molecules, atoms numbered as in the SMILES, hydrogens last, machine-learned potential, ±0.4 kJ/mol)**

CN(C)c1cccnc1C=O:

conformer: shape | ΔE (kJ/mol)
1: C1-N2-C4-C5 137°; N8-C9-C10-O11 166° | 0.0
2: C1-N2-C4-C5 114°; N8-C9-C10-O11 -25° | 13.8
3: C1-N2-C4-C5 113°; N8-C9-C10-O11 179° | 14.9
4: C1-N2-C4-C5 107°; N8-C9-C10-O11 5° | 34.0

CN(C)c1cccnc1CO:

1: C1-N2-C4-C5 16°; N8-C9-C10-O11 -23°; C9-C10-O11-H23 22°; hydrogen bond O11-H···N8 2.01 Å | 0.0
2: C1-N2-C4-C5 -16°; N8-C9-C10-O11 -75°; C9-C10-O11-H23 55° | 4.8
3: C1-N2-C4-C5 103°; N8-C9-C10-O11 134°; C9-C10-O11-H23 45° | 5.9
4: C1-N2-C4-C5 18°; N8-C9-C10-O11 86°; C9-C10-O11-H23 -169° | 17.2